Calculated enthalpies of isomers (gas phase, 298.15 K):

**C4H9NO3S2 (±0.009 eV)**

| isomer | enthalpy above the lowest of these (eV) |
| --- | --- |
| C[S@](=O)[N@@]1C[C@@H]1S(C)(=O)=O | 0.000 |
| C[S@](=O)[N@]1C[C@H]1S(C)(=O)=O | 0.007 |
| C[S@](=O)[N@]1C[C@@H]1S(C)(=O)=O | 0.093 |
| C[S@](=O)[N@@]1C[C@H]1S(C)(=O)=O | 0.217 |

**C9H7ClN2O4 (±0.03 eV)**

| isomer | enthalpy above the lowest of these (eV) |
| --- | --- |
| O=C(CCl)O/N=C/c1ccc([N+](=O)[O-])cc1 | 0.007 |
| O=C(Cc1ccc([N+](=O)[O-])cc1)O/N=C\Cl | 0.000 |

**C10H15F3O (±0.01 eV)**

| isomer | enthalpy above the lowest of these (eV) |
| --- | --- |
| CC(C)(C)C/C=C\C(=O)CC(F)(F)F | 0.102 |
| CC(C)(C)C/C=C/C(=O)CC(F)(F)F | 0.000 |

**C13H16S (±0.01 eV)**

| isomer | enthalpy above the lowest of these (eV) |
| --- | --- |
| CSc1cccc(/C=C/CC2CC2)c1 | 0.000 |
| CSc1cccc(/C=C\CC2CC2)c1 | 0.065 |

**C8H15F4NOSi (±0.011 eV)**

| isomer | enthalpy above the lowest of these (eV) |
| --- | --- |
| C[Si](C)(C)[C@H]1C[C@@H](F)N[C@H]1OC(F)(F)F | 0.033 |
| C[Si](C)(C)[C@H]1C[C@H](F)N[C@@H]1OC(F)(F)F | 0.030 |
| C[Si](C)(C)[C@H]1C[C@@H](F)N[C@@H]1OC(F)(F)F | 0.072 |
| C[Si](C)(C)[C@H]1C[C@H](F)N[C@H]1OC(F)(F)F | 0.000 |

**C13H20N4O2S2 (±0.013 eV)**

| isomer | enthalpy above the lowest of these (eV) |
| --- | --- |
| CC(=O)[C@]1(C)S[C@H]2[C@@H](CNC[C@H]2Oc2nc[nH]n2)C[C@@H]1S | 0.073 |
| CC(=O)[C@]1(C)S[C@H]2[C@@H](CNC[C@@H]2Oc2nc[nH]n2)C[C@@H]1S | 0.014 |
| CC(=O)[C@]1(C)S[C@H]2[C@@H](CNC[C@@H]2Oc2nc[nH]n2)C[C@H]1S | 0.000 |
| CC(=O)[C@]1(C)S[C@H]2[C@H](CNC[C@H]2Oc2nc[nH]n2)C[C@H]1S | 0.081 |

**C10H11Br (±0.009 eV)**

| isomer | enthalpy above the lowest of these (eV) |
| --- | --- |
| BrC/C=C\Cc1ccccc1 | 0.043 |
| BrC/C=C/Cc1ccccc1 | 0.000 |

**C10H12ClN3O3 (±0.03 eV)**

| isomer | enthalpy above the lowest of these (eV) |
| --- | --- |
| O=[N+]([O-])c1ncc2c(c1CCO)CN[C@H](Cl)C2 | 0.922 |
| N[C@H](CCl)C(=O)NCc1ccc([N+](=O)[O-])cc1 | 0.000 |
| N[C@H](CNCC(=O)c1ccc(Cl)cc1)[N+](=O)[O-] | 0.705 |